# Calculated enthalpies of homolysis (gas phase, 298.15 K, some bonds left out, machine-learned potential, ±2 kJ/mol)

## COCCCN[N+](=O)[O-]

| bond | radicals formed | enthalpy of homolysis (kJ/mol) |
| --- | --- | --- |
| N-H | COCCC[N][N+](=O)[O-] + [H] (hydrogen atom) | 424.9 |
| C-H | COC[CH]CN[N+](=O)[O-] + [H] (hydrogen atom) | 421.5 |
| C-H | [CH2]OCCCN[N+](=O)[O-] + [H] (hydrogen atom) | 407.5 |
| C-H | CO[CH]CCN[N+](=O)[O-] + [H] (hydrogen atom) | 400.9 |
| C-N | [CH2]CCOC + [NH][N+](=O)[O-] | 392.2 |
| C-H | COCC[CH]N[N+](=O)[O-] + [H] (hydrogen atom) | 387.8 |
| C-C | [CH2]OC + [CH2]CN[N+](=O)[O-] | 376.2 |
| C-O | C[O] (methoxy radical) + [CH2]CCN[N+](=O)[O-] | 367.7 |
| C-C | [CH2]COC + [CH2]N[N+](=O)[O-] | 365.0 |
| C-O | [CH3] (methyl radical) + [O]CCCN[N+](=O)[O-] | 358.9 |
| N-N | COCCC[NH] + O=[N+][O-] | 218.9 |

## COCCCS(C)=O

| bond | radicals formed | enthalpy of homolysis (kJ/mol) |
| --- | --- | --- |
| C-H | [CH2]S(=O)CCCOC + [H] (hydrogen atom) | 423.5 |
| C-H | COC[CH]CS(C)=O + [H] (hydrogen atom) | 413.9 |
| C-H | COCC[CH]S(C)=O + [H] (hydrogen atom) | 413.3 |
| C-H | [CH2]OCCCS(C)=O + [H] (hydrogen atom) | 403.8 |
| C-H | CO[CH]CCS(C)=O + [H] (hydrogen atom) | 398.2 |
| C-C | [CH2]COC + [CH2]S(C)=O | 382.2 |
| C-O | C[O] (methoxy radical) + [CH2]CCS(C)=O | 363.4 |
| C-C | [CH2]OC + [CH2]CS(C)=O | 360.4 |
| C-O | [CH3] (methyl radical) + CS(=O)CCC[O] | 352.8 |
| C-S | [CH2]CCOC + C[S]=O | 231.7 |
| C-S | COCCC[S]=O + [CH3] (methyl radical) | 227.6 |

## COOCCCC(N)=O

| bond | radicals formed | enthalpy of homolysis (kJ/mol) |
| --- | --- | --- |
| N-H | COOCCCC([NH])=O + [H] (hydrogen atom) | 473.4 |
| C-H | COOC[CH]CC(N)=O + [H] (hydrogen atom) | 415.8 |
| C-N | COOCCC[C]=O + [NH2] (amino radical) | 414.4 |
| C-H | COOCC[CH]C(N)=O + [H] (hydrogen atom) | 397.6 |
| C-C | [CH2]COOC + [CH2]C(N)=O | 371.5 |
| C-C | [CH2]CCOOC + N[C]=O | 370.0 |
| C-O | CO[O] + [CH2]CCC(N)=O | 294.9 |
| C-O | [CH3] (methyl radical) + NC(=O)CCCO[O] | 278.4 |
| O-O | C[O] (methoxy radical) + NC(=O)CCC[O] | 160.2 |

## COOCCCF

| bond | radicals formed | enthalpy of homolysis (kJ/mol) |
| --- | --- | --- |
| C-F | [CH2]CCOOC + [F] (fluorine atom) | 474.4 |
| C-H | COOC[CH]CF + [H] (hydrogen atom) | 424.4 |
| C-H | COOCC[CH]F + [H] (hydrogen atom) | 418.8 |
| C-C | [CH2]COOC + [CH2]F | 391.7 |
| C-O | CO[O] + [CH2]CCF | 291.0 |
| C-O | [CH3] (methyl radical) + [O]OCCCF | 280.0 |
| O-O | C[O] (methoxy radical) + [O]CCCF | 161.5 |

## COOCCCc1ccccc1

| bond | radicals formed | enthalpy of homolysis (kJ/mol) |
| --- | --- | --- |
| C-H | COOCCCc1cc[c]cc1 + [H] (hydrogen atom) | 472.1 |
| C-H | COOCCCc1c[c]ccc1 + [H] (hydrogen atom) | 470.3 |
| C-H | COOCCCc1[c]cccc1 + [H] (hydrogen atom) | 470.2 |
| C-C | [CH2]CCOOC + [c]1ccccc1 (phenyl radical) | 431.7 |
| C-H | COOC[CH]Cc1ccccc1 + [H] (hydrogen atom) | 417.9 |
| C-H | COOCC[CH]c1ccccc1 + [H] (hydrogen atom) | 370.4 |
| C-C | [CH2]COOC + [CH2]c1ccccc1 (benzyl radical) | 331.5 |
| C-O | CO[O] + [CH2]CCc1ccccc1 | 291.8 |
| C-O | [CH3] (methyl radical) + [O]OCCCc1ccccc1 | 278.3 |
| O-O | C[O] (methoxy radical) + [O]CCCc1ccccc1 | 161.2 |

## COP(=O)(CCCC(C)C)OC

| bond | radicals formed | enthalpy of homolysis (kJ/mol) |
| --- | --- | --- |
| O-P | C[O] (methoxy radical) + CO[P](=O)CCCC(C)C | 457.6 |
| C-H | [CH2]C(C)CCCP(=O)(OC)OC + [H] (hydrogen atom) | 425.3 |
| C-H | COP(=O)(CC[CH]C(C)C)OC + [H] (hydrogen atom) | 415.7 |
| C-H | [CH2]OP(=O)(CCCC(C)C)OC + [H] (hydrogen atom) | 411.3 |
| C-H | COP(=O)([CH]CCC(C)C)OC + [H] (hydrogen atom) | 408.8 |
| C-H | COP(=O)(C[CH]CC(C)C)OC + [H] (hydrogen atom) | 408.0 |
| C-H | COP(=O)(CCC[C](C)C)OC + [H] (hydrogen atom) | 404.4 |
| C-P | CO[P](=O)OC + [CH2]CCC(C)C | 384.5 |
| C-C | [CH2]P(=O)(OC)OC + [CH2]CC(C)C | 375.4 |
| C-O | [CH3] (methyl radical) + COP([O])(=O)CCCC(C)C | 374.5 |
| C-C | [CH2]CP(=O)(OC)OC + [CH2]C(C)C | 370.0 |
| C-C | C[CH]CCCP(=O)(OC)OC + [CH3] (methyl radical) | 368.6 |
| C-C | [CH2]CCP(=O)(OC)OC + C[CH]C (isopropyl radical) | 366.7 |

## COP(=O)(CCCC1CC1)OC

| bond | radicals formed | enthalpy of homolysis (kJ/mol) |
| --- | --- | --- |
| O-P | C[O] (methoxy radical) + CO[P](=O)CCCC1CC1 | 456.4 |
| C-H | COP(=O)(CCCC1[CH]C1)OC + [H] (hydrogen atom) | 455.2 |
| C-H | COP(=O)(CCC[C]1CC1)OC + [H] (hydrogen atom) | 444.8 |
| C-H | COP(=O)([CH]CCC1CC1)OC + [H] (hydrogen atom) | 414.7 |
| C-C | [CH2]CCP(=O)(OC)OC + [CH]1CC1 | 413.2 |
| C-H | [CH2]OP(=O)(CCCC1CC1)OC + [H] (hydrogen atom) | 411.9 |
| C-H | COP(=O)(C[CH]CC1CC1)OC + [H] (hydrogen atom) | 407.1 |
| C-H | COP(=O)(CC[CH]C1CC1)OC + [H] (hydrogen atom) | 405.4 |
| C-P | CO[P](=O)OC + [CH2]CCC1CC1 | 384.4 |
| C-C | [CH2]P(=O)(OC)OC + [CH2]CC1CC1 | 376.3 |
| C-O | [CH3] (methyl radical) + COP([O])(=O)CCCC1CC1 | 373.7 |
| C-C | [CH2]CP(=O)(OC)OC + [CH2]C1CC1 | 359.9 |

## COP(=O)(OC)OCCCCO

| bond | radicals formed | enthalpy of homolysis (kJ/mol) |
| --- | --- | --- |
| O-P | CO[P](=O)OC + [O]CCCCO | 480.6 |
| O-P | C[O] (methoxy radical) + CO[P](=O)OCCCCO | 474.5 |
| O-H | COP(=O)(OC)OCCCC[O] + [H] (hydrogen atom) | 448.8 |
| C-H | [CH2]OP(=O)(OC)OCCCCO + [H] (hydrogen atom) | 418.8 |
| C-H | COP(=O)(OC)OCC[CH]CO + [H] (hydrogen atom) | 413.5 |
| C-H | COP(=O)(OC)OC[CH]CCO + [H] (hydrogen atom) | 409.3 |
| C-H | COP(=O)(OC)O[CH]CCCO + [H] (hydrogen atom) | 409.2 |
| C-O | [CH2]CCCOP(=O)(OC)OC + [OH] (hydroxyl radical) | 403.4 |
| C-O | COP([O])(=O)OC + [CH2]CCCO | 399.5 |
| C-C | [CH2]COP(=O)(OC)OC + [CH2]CO | 392.2 |
| C-C | [CH2]OP(=O)(OC)OC + [CH2]CCO | 390.6 |
| C-O | [CH3] (methyl radical) + COP([O])(=O)OCCCCO | 384.9 |
| C-H | COP(=O)(OC)OCCC[CH]O + [H] (hydrogen atom) | 382.2 |
| C-C | [CH2]CCOP(=O)(OC)OC + [CH2]O | 373.5 |